# Reaction energies, computed (gas phase, 298.15 K, ±0.7 kcal/mol)

reaction	type	heat of reaction (kcal/mol)	Gibbs energy of reaction (kcal/mol)	log10 K
CN(C)C1CC(C(C)(C)C)CO1 + C → CC + CC(C)C1COC(N(C)C)C1	exchange of groups with methane	3.3	2.0	-1.4
CN(C)C1CC(C(C)(C)C)CO1 + ClCl → CN(C)C1OCC(C(C)(C)C)C1Cl + Cl	chlorination of a saturated carbon	-26.9	-25.9	19.0
CN(C)C1CC(C(C)(C)C)CO1 + ClCl → CN(C)C1CC(C(C)(C)C)C(Cl)O1 + Cl	chlorination of a saturated carbon	-33.9	-32.9	24.1
CN(C)C1CC(CO)CO1 + ClCl → CN(C)C1CC(C(O)Cl)CO1 + Cl	chlorination of a saturated carbon	-34.8	-34.0	25.0
CN(C)C1CC(CO)CO1 + C → CC1COC(N(C)C)C1 + CO	exchange of groups with methane	6.3	3.5	-2.6
CN(C)C1CC(CO)CO1 → C=C1COC(N(C)C)C1 + O	loss of water	9.4	-3.1	2.3
CN(C)C1CC(CO)CO1 + ClCl → CN(C)C1OCC(CO)C1Cl + Cl	chlorination of a saturated carbon	-28.7	-28.9	21.2
CN(C)C1CC(CO)CO1 → CN(C)C1CC(C=O)CO1 + [H][H]	loss of hydrogen from the alcohol	17.5	8.5	-6.2
CN(C)C1CC(F)CO1 + ClCl → CN(C)C1(Cl)CC(F)CO1 + Cl	chlorination of a saturated carbon	-37.4	-37.0	27.1
CN(C)C1CC(F)CO1 + ClCl → CN(C)C1OCC(F)C1Cl + Cl	chlorination of a saturated carbon	-26.1	-26.0	19.0
CN(C)C1CC(N)CO1 + ClCl → CN(C)C1OCC(N)C1Cl + Cl	chlorination of a saturated carbon	-29.8	-29.2	21.4
CN(C)C1CC(N)CO1 + ClCl → CN(C)C1CC(N)C(Cl)O1 + Cl	chlorination of a saturated carbon	-35.8	-35.1	25.7
CN(C)C1CC(O)CO1 + ClCl → CN(C)C1CC(O)(Cl)CO1 + Cl	chlorination of a saturated carbon	-31.2	-30.4	22.3
CN(C)C1CC(O)CO1 + ClCl → CN(C)C1CC(O)C(Cl)O1 + Cl	chlorination of a saturated carbon	-33.4	-33.0	24.2
CN(C)C1CC(O)CO1 → CN(C)C1CC=CO1 + O	loss of water	8.1	-3.5	2.5
CN(C)C1CC(O)CO1 → CN(C)C1CC(=O)CO1 + [H][H]	loss of hydrogen from the alcohol	16.9	7.8	-5.7
CN(C)C1CC(O)CO1 → CN(C)C1C=CCO1 + O	loss of water	11.2	-0.8	0.6
CN(C)C1CC(c2ccccc2)CO1 + ClCl → CN(CCl)C1CC(c2ccccc2)CO1 + Cl	chlorination of a saturated carbon	-33.2	-32.3	23.7
CN(C)C1CC(c2ccccc2)CO1 + O[N+](=O)[O-] → CN(C)C1CC(c2cccc([N+](=O)[O-])c2)CO1 + O	nitration of the aromatic ring with nitric acid	-30.7	-29.2	21.4
CN(C)C1CC(c2ccccc2)CO1 + ClCl → CN(C)C1CC(c2ccc(Cl)cc2)CO1 + Cl	chlorination of the aromatic ring	-29.4	-28.8	21.1
CN(C)C1CC(c2ccccc2)CO1 + O[N+](=O)[O-] → CN(C)C1CC(c2ccccc2[N+](=O)[O-])CO1 + O	nitration of the aromatic ring with nitric acid	-27.5	-25.8	18.9
CN(C)C1CC(c2ccccc2)CO1 + ClCl → CN(C)C1CC(c2cccc(Cl)c2)CO1 + Cl	chlorination of the aromatic ring	-29.6	-29.0	21.2
CN(C)C1CC(c2ccccc2)CO1 + ClCl → CN(C)C1OCC(c2ccccc2)C1Cl + Cl	chlorination of a saturated carbon	-29.2	-28.4	20.8
CN(C)C1CCOC1 + ClCl → CN(CCl)C1CCOC1 + Cl	chlorination of a saturated carbon	-34.2	-33.4	24.5
CN(C)C1CCOC1 + ClCl → CN(C)C1COCC1Cl + Cl	chlorination of a saturated carbon	-29.5	-28.3	20.7
CN(C)C1COC(C(N)=O)C1 + C → CC1CC(N(C)C)CO1 + NC=O	exchange of groups with methane	9.2	7.1	-5.2
CN(C)C1COC(C(N)=O)C1 + O → CN(C)C1COC(C(=O)O)C1 + N	hydrolysis of the C(=O)-N bond	3.7	4.6	-3.4
CN(C)C1COC(C(N)=O)C1 + ClCl → CN(C)C1(Cl)COC(C(N)=O)C1 + Cl	chlorination of a saturated carbon	-36.0	-34.8	25.5
CN(C)C1COC(C(N)=O)C1 + ClCl → CN(C)C1COC(Cl)(C(N)=O)C1 + Cl	chlorination of a saturated carbon	-31.5	-30.9	22.7
CN(C)C1COC(C=O)C1 + O → CN(C)C1COC(C(O)O)C1	hydration of the carbonyl group	-11.0	1.5	-1.1
CN(C)C1COC(C=O)C1 + CN → CN=CC1CC(N(C)C)CO1 + O	imine formation with methylamine	-5.4	-3.9	2.9
CN(C)C1COC(C=O)C1 + ClCl → CN(C)C1CC(C=O)OC1Cl + Cl	chlorination of a saturated carbon	-33.7	-32.5	23.8
CN(C)C1COC(C=O)C1 + CO → COC(O)C1CC(N(C)C)CO1	addition of methanol to the carbonyl group	-14.7	-1.3	1.0
CN(C)C1COC(C=O)C1 + NO → CN(C)C1COC(C=NO)C1 + O	oxime formation	-13.1	-11.6	8.5
CN(C)C1COC(C=O)C1 + ClCl → CN(CCl)C1COC(C=O)C1 + Cl	chlorination of a saturated carbon	-33.6	-33.3	24.4
CN(C)C1COC(C=O)C1 + [H][H] → CN(C)C1COC(CO)C1	hydrogenation of the C=O bond	-20.7	-11.2	8.2
CN(C)C1COC(C=O)C1 + OO → CN(C)C1COC(C(=O)O)C1 + O	oxidation of the C(=O)-H group with hydrogen peroxide	-88.7	-86.2	63.2
CN(C)C1COC(CO)C1 → C=C1CC(N(C)C)CO1 + O	loss of water	5.1	-6.4	4.7
CN(C)C1COC(CO)C1 → CN(C)C1COC(C=O)C1 + [H][H]	loss of hydrogen from the alcohol	20.7	11.2	-8.2
CN(C)C1COC(CO)C1 + ClCl → CN(C)C1(Cl)COC(CO)C1 + Cl	chlorination of a saturated carbon	-35.4	-35.2	25.8
CN(C)C1COC(CO)C1 + ClCl → CN(C)C1COC(C(O)Cl)C1 + Cl	chlorination of a saturated carbon	-33.5	-32.9	24.1
CN(C)C1COC(CO)C1 + C → CC1CC(N(C)C)CO1 + CO	exchange of groups with methane	7.2	5.0	-3.6
CN(C)C1COC(Cc2ccccc2)C1 + ClCl → CN(C)C1COC(Cc2ccccc2)C1Cl + Cl	chlorination of a saturated carbon	-30.5	-29.6	21.7
CN(C)C1COC(Cc2ccccc2)C1 + ClCl → CN(C)C1COC(Cl)(Cc2ccccc2)C1 + Cl	chlorination of a saturated carbon	-35.8	-35.2	25.8
CN(C)C1COC(Cc2ccccc2)C1 + O[N+](=O)[O-] → CN(C)C1COC(Cc2ccc([N+](=O)[O-])cc2)C1 + O	nitration of the aromatic ring with nitric acid	-30.6	-29.1	21.3
CN(C)C1COC(Cc2ccccc2)C1 + O[N+](=O)[O-] → CN(C)C1COC(Cc2ccccc2[N+](=O)[O-])C1 + O	nitration of the aromatic ring with nitric acid	-28.7	-26.4	19.3
CN(C)C1COC(Cc2ccccc2)C1 + ClCl → CN(C)C1COC(Cc2ccc(Cl)cc2)C1 + Cl	chlorination of the aromatic ring	-29.7	-29.0	21.3
CN(C)C1COC(Cc2ccccc2)C1 + ClCl → CN(C)C1COC(Cc2ccccc2Cl)C1 + Cl	chlorination of the aromatic ring	-28.8	-28.7	21.0
CN(C)C1COC(Cc2ccccc2)C1 + C → CC1CC(N(C)C)CO1 + Cc1ccccc1	exchange of groups with methane	4.0	0.5	-0.4
CN(C)C1COC(Cl)C1 + ClCl → CN(C)C1COC(Cl)C1Cl + Cl	chlorination of a saturated carbon	-27.5	-26.7	19.5
CN(C)C1COC(Cl)C1 + ClCl → CN(CCl)C1COC(Cl)C1 + Cl	chlorination of a saturated carbon	-33.5	-32.8	24.1
CN(C)C1COC(Cl)C1 → CN(C)C1C=COC1 + Cl	loss of hydrogen chloride	15.5	4.9	-3.6
CN(C)C1COC(Cl)C1 + O → CN(C)C1COC(O)C1 + Cl	exchange of chlorine for hydroxyl	0.6	1.1	-0.8